Calculated isomers of C6H8BrNO (isolated molecules, 298.15 K, machine-learned potential, ±0.8 kJ/mol)

isomer: relative enthalpy (kJ/mol)
- O=C1N[C@H](Br)[C@H]1C1CC1: 0
- O=C1N[C@H](Br)[C@@H]1C1CC1: 3